# Conformers of CO[C@H]1CC[C@@H](OC)[C@@H](S(C)(=O)=O)C1 (computed, gas phase, atoms numbered as in the SMILES, hydrogens last, machine-learned potential, ±0.4 kJ/mol)

conformer,shape,relative energy (kJ/mol)
1,C1-O2-C3-C4 165°; C5-C6-O7-C8 -80°; C6-C9-S10-C11 78°; O2 on C3 equatorial; O7 on C6 axial; S10 on C9 equatorial,0.00
2,C1-O2-C3-C4 74°; C5-C6-O7-C8 -83°; C6-C9-S10-C11 80°; O2 on C3 equatorial; O7 on C6 axial; S10 on C9 equatorial,0.96
3,C1-O2-C3-C4 -63°; C5-C6-O7-C8 -83°; C6-C9-S10-C11 80°; O2 on C3 equatorial; O7 on C6 axial; S10 on C9 equatorial,9.62
4,C1-O2-C3-C4 167°; C5-C6-O7-C8 -92°; C6-C9-S10-C11 -152°; O2 on C3 equatorial; O7 on C6 axial; S10 on C9 equatorial,13.25
5,C1-O2-C3-C4 74°; C5-C6-O7-C8 -70°; C6-C9-S10-C11 -33°; O2 on C3 equatorial; O7 on C6 axial; S10 on C9 equatorial,19.47